Calculated heats of reaction (isolated molecules, 298.15 K, ±3 kJ/mol)

| reaction | type | ΔH (kJ/mol) | ΔG (kJ/mol) |
| --- | --- | --- | --- |
| CC(=O)C1CCC(=O)C(Cc2ccccc2)C1 + O → CC(=O)C1CCC(O)(O)C(Cc2ccccc2)C1 | hydration of the carbonyl group | -29.1 | 23.0 |
| CC(=O)C1CCC(=O)C(Cc2ccccc2)C1 + [H][H] → CC(O)C1CCC(=O)C(Cc2ccccc2)C1 | hydrogenation of the C=O bond | -54.2 | -13.6 |
| CC(=O)C1CCC(=O)C(Cl)C1 + [H][H] → CC(=O)C1CCC(O)C(Cl)C1 | hydrogenation of the C=O bond | -81.6 | -43.4 |
| CC(=O)C1CCC(=O)C(Cl)C1 + O → CC(O)(O)C1CCC(=O)C(Cl)C1 | hydration of the carbonyl group | -22.3 | 29.5 |
| CC(=O)C1CCC(=O)C(N(C)C)C1 + NO → CC(=O)C1CCC(=NO)C(N(C)C)C1 + O | oxime formation | -45.7 | -38.3 |
| CC(=O)C1CCC(=O)C(N(C)C)C1 + CO → COC1(O)CCC(C(C)=O)CC1N(C)C | addition of methanol to the carbonyl group | -44.7 | 13.0 |
| CC(=O)C1CCC(=O)C(N)C1 + CO → COC(C)(O)C1CCC(=O)C(N)C1 | addition of methanol to the carbonyl group | -36.6 | 22.1 |
| CC(=O)C1CCC(=O)C(N)C1 + O → CC(=O)C1CCC(O)(O)C(N)C1 | hydration of the carbonyl group | -46.6 | 7.8 |